Tautomeric equilibria, computed (isolated molecules, 298.15 K, machine-learned potential, ±0.4 kcal/mol):

tautomer A	tautomer B	ΔH (A to B) (kcal/mol)	ΔG (A to B) (kcal/mol)	B at equilibrium (%)
C=CC(OC(=O)CS(C)(=O)=O)C(F)F	C=CC(OC(O)=CS(C)(=O)=O)C(F)F	15.5	15.7	<1
C#CCCC(=N)C(C)C	C#CCC=C(N)C(C)C	2.7	2.8	<1
C#CCCC(=N)C(C)C	C#CCCC(N)=C(C)C	3.1	2.5	2
CC(=O)C[SiH2]Cc1ccco1	CC(O)=C[SiH2]Cc1ccco1	9.5	10.2	<1
CC(=O)C[SiH2]Cc1ccco1	C=C(O)C[SiH2]Cc1ccco1	13.3	13.8	<1
O=Cc1ncnc(S)n1	O=Cc1nc[nH]c(=S)n1	5.2	5.3	<1
O=Cc1ncnc(S)n1	O=Cc1ncnc(=S)[nH]1	2.6	2.9	<1
O=Cc1ncnc(S)n1	O=Cc1nc(=S)nc[nH]1	9.4	9.5	<1